Isomers, computed (gas phase, 298.15 K):

C12H14F3N3O3S (±0.3 kcal/mol)

isomer,enthalpy above the lowest of these (kcal/mol)
O=C(O[C@@H]1CS[C@H](NN(CO)C(F)(F)F)C1)c1ccccn1,0.4
O=C(O[C@@H]1CS[C@@H](NN(CO)C(F)(F)F)C1)c1ccccn1,0.0

C10H14F3N (±0.2 kcal/mol)

isomer,enthalpy above the lowest of these (kcal/mol)
C=C[C@@H](N/C=C\C1CCC1)C(F)(F)F,1.0
C=C[C@@H](N/C=C/C1CCC1)C(F)(F)F,0.0

C13H27N3O4S2 (±0.3 kcal/mol)

isomer,enthalpy above the lowest of these (kcal/mol)
CCNS(=O)(=O)[C@@H]1CCC[C@@H]2CC[C@H](S(N)(=O)=O)C[C@@]2(N)C1,2.3
CCNS(=O)(=O)[C@@H]1CCC[C@@H]2CC[C@@H](S(N)(=O)=O)C[C@@]2(N)C1,1.8
CCNS(=O)(=O)[C@@H]1CCC[C@@H]2CC[C@@H](S(N)(=O)=O)C[C@]2(N)C1,1.6
CCNS(=O)(=O)[C@@H]1CCC[C@@H]2CC[C@H](S(N)(=O)=O)C[C@]2(N)C1,0.0

C9H11Cl (±0.5 kcal/mol)

isomer,enthalpy above the lowest of these (kcal/mol)
C#CC/C=C/[C@@H]1C[C@H]1CCl,49.7
Cl/C=C/C=C/C=C/C1CC1,30.2
C#CC[C@@H]1CCC=C1CCl,24.9
ClCC1=C[C@@H]2C=CC[C@H]1C2,0.0

C13H19N5OS (±0.3 kcal/mol)

isomer,enthalpy above the lowest of these (kcal/mol)
O=C(N[C@@H]1CCSCN1)[C@H]1CNCCc2nccnc21,0.0
O=C(N[C@@H]1CCSCN1)[C@@H]1CNCCc2nccnc21,0.0

C9H15F (±0.2 kcal/mol)

isomer,enthalpy above the lowest of these (kcal/mol)
CC(C)(C)/C=C(/F)C1CC1,3.4
CC(C)(C)/C=C(\F)C1CC1,0.0